# Calculated proton affinities (gas phase, 298.15 K, ±2 kJ/mol)

## CP(C)(=O)c1cccc(C(=O)O)c1

ion formed: atom; proton affinity (kJ/mol)
CP(C)(=[OH+])c1cccc(C(=O)O)c1: O; 923.5
CP(C)(=O)c1cccc(C(O)=[OH+])c1: O; 830.6

## NC(=O)NBr

NC(=[OH+])NBr: O; 855.4

## CSc1cocc1CO

C[SH+]c1cocc1CO: S; 850.9
CSc1cocc1C[OH2+]: O; 827.9

## CC(C)c1coc([N+](=O)[O-])n1

CC(C)c1coc([N+](=O)[O-])[nH+]1: N; 841.0

## O=S(=O)(CC(F)(F)F)NCO

O=S(=[OH+])(CC(F)(F)F)NCO: O; 781.4
O=S(=O)(CC(F)(F)F)NC[OH2+]: O; 778.2

## COC(=O)c1c(Br)n[nH]c1C=O

COC(=[OH+])c1c(Br)n[nH]c1C=O: O; 865.9
COC(=O)c1c(C=O)[nH][nH+]c1Br: N; 847.4

## ONc1nnon1

ONc1nno[nH+]1: N; 777.7
ONc1non[nH+]1: N; 763.5
O[NH2+]c1nnon1: N; 735.8
ONc1n[nH+]on1: N; 716.3
[OH2+]Nc1nnon1: O; 668.6